## Electron affinities of radicals (calculated, gas phase, 298.15 K, ±0.5 kcal/mol)

radical: anion | electron affinity (kcal/mol)
CC([NH])CC(C)(C)C: CC([NH-])CC(C)(C)C | 23.1
[CH2]C(=O)OCC(C)(C)C(=O)OC: [CH2-]C(=O)OCC(C)(C)C(=O)OC | 44.8
COC(=O)N1CCC(C(C)C)[CH]C1=O: COC(=O)N1CCC(C(C)C)[CH-]C1=O | 45.2
CC(=O)[CH]c1cnco1: CC(=O)[CH-]c1cnco1 | 49.2
CSC(C)(C)[CH]C=O: CSC(C)(C)[CH-]C=O | 49.3
CC(=O)[CH]C1=CC(c2ccncc2)C1: CC(=O)[CH-]C1=CC(c2ccncc2)C1 | 50.2
[CH2]C(=O)Cc1cnco1: [CH2-]C(=O)Cc1cnco1 | 51.0
[CH2]C(=O)CC1=CC(c2ccncc2)C1: [CH2-]C(=O)CC1=CC(c2ccncc2)C1 | 53.5
CN(C)C1=CC=C(C(=O)O)[N]1: CN(C)c1ccc(C(=O)O)[n-]1 | 54.7
[CH2]C(=O)Nc1oc(CC)cc1C#N: [CH2-]C(=O)Nc1oc(CC)cc1C#N | 55.2
CCc1cc(C#N)c([N]C(C)=O)o1: CCc1cc(C#N)c([N-]C(C)=O)o1 | 65.4
[C]#Cc1ccc(CC)o1: [C-]#Cc1ccc(CC)o1 | 67.4
[C]#CC1CC1C=CC#C: [C-]#CC1CC1C=CC#C | 70.7
CN(C)c1ccc(C([O])=O)[nH]1: CN(C)c1ccc(C(=O)[O-])[nH]1 | 71.3
[C]#CC=CC1CC1C#C: [C-]#CC=CC1CC1C#C | 74.9
O=C(O)[CH]C(=O)OBr: O=C(O)[CH-]C(=O)OBr | 80.1
[O]C(=O)CC(=O)OBr: O=C([O-])CC(=O)OBr | 93.4